## Bond dissociation enthalpies (computed, gas phase, 298.15 K, ±1.9 kJ/mol)

### C#CC=C=CN

bond,radicals formed,bond dissociation enthalpy (kJ/mol)
C-N,[CH]=C=CC#C + [NH2],304
C-H,C#C[C]=C=CN + [H],327
C-H,C#CC=C=[C]N + [H],352
N-H,C#CC=C=C[NH] + [H],373
C-C,[C]#C + [CH]=C=CN,463
C-H,[C]#CC=C=CN + [H],546

### CSc1csc(CN)n1

bond,radicals formed,bond dissociation enthalpy (kJ/mol)
C-S,[CH3] + NCc1nc([S])cs1,280
C-N,[CH2]c1nc(SC)cs1 + [NH2],298
C-H,CSc1csc([CH]N)n1 + [H],319
C-S,C[S] + NCc1n[c]cs1,370
C-H,[CH2]Sc1csc(CN)n1 + [H],397
C-C,CSc1cs[c]n1 + [CH2]N,404
N-H,CSc1csc(C[NH])n1 + [H],422
C-H,CSc1[c]sc(CN)n1 + [H],495